# Electron affinities of radicals (computed, gas phase, 298.15 K, machine-learned potential, ±1.9 kJ/mol)

radical	anion	electron affinity (kJ/mol)
CN([O])C1CCCCO1	CN([O-])C1CCCCO1	69.7
NCN1CC[N]C1	NCN1CC[N-]C1	94.9
C#Cc1cscc1C[NH]	C#Cc1cscc1C[NH-]	98.1
C=CC1[N]CCC1O	C=CC1[N-]CCC1O	112.5
[NH]CN1CCNC1	[NH-]CN1CCNC1	115.2
N#C[CH]CC1CC1	N#C[CH-]CC1CC1	134.1
N#C[C](N)CF	N#C[C-](N)CF	152.2
N#C[CH]C1CNC1=O	N#C[CH-]C1CNC1=O	176.1
C=COCC(=C)[CH]C#N	C=COCC(=C)[CH-]C#N	188.4
N#CC([NH])CF	N#CC([NH-])CF	192.0
N#CC[C]1CNC1=O	N#CC[C-]1CNC1=O	210.1
C=CC1NCCC1[O]	C=CC1NCCC1[O-]	210.6
C=CC([NH])=O	C=CC([NH-])=O	281.3
CCc1ccc([O])nn1	CCc1ccc([O-])nn1	284.7
N#CCC1C[N]C1=O	N#CCC1C[N-]C1=O	315.0
[C]#Cc1cscc1CN	[C-]#Cc1cscc1CN	321.0